Acidities of C=Cc1ccncc1NC(C)=O (calculated, gas phase, 298.15 K, machine-learned potential, ±2 kJ/mol)

ion formed,atom,deprotonation enthalpy (kJ/mol)
C=Cc1ccncc1[N-]C(C)=O,N,1428.2
C=Cc1ccncc1NC([CH2-])=O,C,1518.8